**Computed enthalpies of homolysis (gas phase, 298.15 K, machine-learned potential, ±0.6 kcal/mol)**

COC(=O)c1cnc(C2CC2)nc1:

{"bond": "C-O", "radicals_formed": "methyl radical ([CH3]) + [O]C(=O)c1cnc(C2CC2)nc1", "enthalpy_of_homolysis_kcal_per_mol": 89.2}
{"bond": "C-H", "radicals_formed": "[CH2]OC(=O)c1cnc(C2CC2)nc1 + hydrogen atom ([H])", "enthalpy_of_homolysis_kcal_per_mol": 99.5}
{"bond": "C-O", "radicals_formed": "methoxy radical (C[O]) + O=[C]c1cnc(C2CC2)nc1", "enthalpy_of_homolysis_kcal_per_mol": 101.2}
{"bond": "C-H", "radicals_formed": "COC(=O)c1cnc([C]2CC2)nc1 + hydrogen atom ([H])", "enthalpy_of_homolysis_kcal_per_mol": 103.0}
{"bond": "C-H", "radicals_formed": "COC(=O)c1[c]nc(C2CC2)nc1 + hydrogen atom ([H])", "enthalpy_of_homolysis_kcal_per_mol": 108.0}
{"bond": "C-H", "radicals_formed": "COC(=O)c1cnc(C2[CH]C2)nc1 + hydrogen atom ([H])", "enthalpy_of_homolysis_kcal_per_mol": 109.2}
{"bond": "C-C", "radicals_formed": "CO[C]=O + [c]1cnc(C2CC2)nc1", "enthalpy_of_homolysis_kcal_per_mol": 109.2}
{"bond": "C-C", "radicals_formed": "COC(=O)c1cn[c]nc1 + [CH]1CC1", "enthalpy_of_homolysis_kcal_per_mol": 114.8}

COC(=O)c1cnc(CO)nc1:

{"bond": "C-H", "radicals_formed": "COC(=O)c1cnc([CH]O)nc1 + hydrogen atom ([H])", "enthalpy_of_homolysis_kcal_per_mol": 78.5}
{"bond": "C-O", "radicals_formed": "[CH2]c1ncc(C(=O)OC)cn1 + hydroxyl radical ([OH])", "enthalpy_of_homolysis_kcal_per_mol": 85.1}
{"bond": "C-O", "radicals_formed": "methyl radical ([CH3]) + [O]C(=O)c1cnc(CO)nc1", "enthalpy_of_homolysis_kcal_per_mol": 90.0}
{"bond": "C-H", "radicals_formed": "[CH2]OC(=O)c1cnc(CO)nc1 + hydrogen atom ([H])", "enthalpy_of_homolysis_kcal_per_mol": 99.7}
{"bond": "C-C", "radicals_formed": "COC(=O)c1cn[c]nc1 + [CH2]O", "enthalpy_of_homolysis_kcal_per_mol": 100.6}
{"bond": "C-O", "radicals_formed": "methoxy radical (C[O]) + O=[C]c1cnc(CO)nc1", "enthalpy_of_homolysis_kcal_per_mol": 101.8}
{"bond": "C-H", "radicals_formed": "COC(=O)c1[c]nc(CO)nc1 + hydrogen atom ([H])", "enthalpy_of_homolysis_kcal_per_mol": 107.9}
{"bond": "C-C", "radicals_formed": "CO[C]=O + OCc1nc[c]cn1", "enthalpy_of_homolysis_kcal_per_mol": 108.8}
{"bond": "O-H", "radicals_formed": "COC(=O)c1cnc(C[O])nc1 + hydrogen atom ([H])", "enthalpy_of_homolysis_kcal_per_mol": 109.5}